**Computed reaction enthalpies from bond strengths (gas phase, 298.15 K, bond dissociation enthalpies in kJ/mol, machine-learned potential, ±2 kJ/mol)**

CC(C)C=CCC1CC1 + N (ammonia) -> CC(C)N + C=CCC1CC1 (allylcyclopropane)
Broken: C-C in CC(C)C=CCC1CC1 415.5, N-H in N (ammonia) 448.6
Formed: C-N in CC(C)N 359.6, C-H in C=CCC1CC1 (allylcyclopropane) 464.9
ΔH = 864.1 - 824.5 = 39.6 kJ/mol

CC#CCC=[N+]=[N-] + N (ammonia) -> CC#CN + CC=[N+]=[N-]
Broken: C-C in CC#CCC=[N+]=[N-] 437.6, N-H in N (ammonia) 448.6
Formed: C-N in CC#CN 497.2, C-H in CC=[N+]=[N-] 348.1
ΔH = 886.2 - 845.3 = 40.9 kJ/mol